# Conformers, computed (gas phase, atoms numbered as in the SMILES, hydrogens last, machine-learned potential, ±0.4 kJ/mol)

## CS(=O)(=O)[C@H]1C[C@H]([C@H](O)[C@H]2C[C@@H]3CC[C@@H]3N2)[C@H]2CCCC[C@@H]21

conformer,shape,energy above the lowest (kJ/mol)
1,C1-S2-C5-C6 69°; C6-C7-C8-O9 -179°; C7-C8-O9-H31 -51°; C7-C8-C10-C11 62°; C7 on C17 equatorial; C5 on C22 equatorial,0.0
2,C1-S2-C5-C6 -176°; C6-C7-C8-O9 -178°; C7-C8-O9-H31 -158°; C7-C8-C10-C11 58°; hydrogen bond O9-H···N16 2.12 Å,9.8
3,C1-S2-C5-C6 67°; C6-C7-C8-O9 -180°; C7-C8-O9-H31 -178°; C7-C8-C10-C11 165°; C7 on C17 equatorial; C5 on C22 equatorial,10.0
4,C1-S2-C5-C6 -64°; C6-C7-C8-O9 51°; C7-C8-O9-H31 -57°; C7-C8-C10-C11 66°; C7 on C17 equatorial; C5 on C22 equatorial,13.1
5,C1-S2-C5-C6 -70°; C6-C7-C8-O9 -56°; C7-C8-O9-H31 -71°; C7-C8-C10-C11 -174°; C7 on C17 equatorial; C5 on C22 equatorial,13.2

## CS(=O)(=O)[C@H]1C[C@H]([C@H](O)[C@H]2C[C@@H]3CC[C@@H]3N2)[C@@H]2CCCC[C@@H]21

conformer,shape,energy above the lowest (kJ/mol)
1,C1-S2-C5-C6 70°; C6-C7-C8-O9 -179°; C7-C8-O9-H31 146°; C7-C8-C10-C11 55°; C7 on C17 equatorial; C5 on C22 axial,0.0
2,C1-S2-C5-C6 66°; C6-C7-C8-O9 -173°; C7-C8-O9-H31 -178°; C7-C8-C10-C11 169°; C7 on C17 equatorial; C5 on C22 axial,4.3
3,C1-S2-C5-C6 -55°; C6-C7-C8-O9 -179°; C7-C8-O9-H31 53°; C7-C8-C10-C11 -83°; C7 on C17 equatorial; C5 on C22 axial,7.2
4,C1-S2-C5-C6 68°; C6-C7-C8-O9 -49°; C7-C8-O9-H31 -66°; C7-C8-C10-C11 -174°; C7 on C17 equatorial; C5 on C22 axial,7.5
5,C1-S2-C5-C6 69°; C6-C7-C8-O9 -170°; C7-C8-O9-H31 -176°; C7-C8-C10-C11 -69°; C7 on C17 equatorial; C5 on C22 axial,12.3

## CS(=O)(=O)[C@H]1C[C@H]([C@@H](O)[C@@H]2C[C@H]3CC[C@@H]3N2)[C@@H]2CCCC[C@@H]21

conformer,shape,energy above the lowest (kJ/mol)
1,C1-S2-C5-C6 -177°; C6-C7-C8-O9 59°; C7-C8-O9-H31 174°; C7-C8-C10-C11 -60°; C7 on C17 equatorial; C5 on C22 axial; hydrogen bond O9-H···N16 2.24 Å,0.0
2,C1-S2-C5-C6 70°; C6-C7-C8-O9 -44°; C7-C8-O9-H31 76°; C7-C8-C10-C11 50°; C7 on C17 equatorial; C5 on C22 axial; hydrogen bond O9-H···N16 2.28 Å,2.0
3,C1-S2-C5-C6 67°; C6-C7-C8-O9 45°; C7-C8-O9-H31 60°; C7-C8-C10-C11 176°; C7 on C17 equatorial; C5 on C22 axial,10.0
4,C1-S2-C5-C6 68°; C6-C7-C8-O9 51°; C7-C8-O9-H31 -62°; C7-C8-C10-C11 175°; C7 on C17 equatorial; C5 on C22 axial,13.4
5,C1-S2-C5-C6 -175°; C6-C7-C8-O9 -52°; C7-C8-O9-H31 73°; C7-C8-C10-C11 174°; C7 on C17 equatorial; C5 on C22 axial,14.1

## C=C[C@H]1COC(=O)[C@H]1C(C)=O

conformer,shape,energy above the lowest (kJ/mol)
1,C1-C2-C3-C4 122°; C6-C8-C9-C10 -88°,0.0
2,C1-C2-C3-C4 138°; C6-C8-C9-C10 19°,8.2
3,C1-C2-C3-C4 7°; C6-C8-C9-C10 -90°,9.3
4,C1-C2-C3-C4 123°; C6-C8-C9-C10 -150°,16.4
5,C1-C2-C3-C4 -148°; C6-C8-C9-C10 54°,17.4